**Conformers of CC(C)(C)COCOCCc1ccccc1 (calculated, gas phase, atoms numbered as in the SMILES, hydrogens last, from a machine-learned potential, ±0.1 kcal/mol)**

| conformer | shape | energy above the lowest (kcal/mol) |
| --- | --- | --- |
| 1 | C1-C2-C5-O6 61°; C2-C5-O6-C7 -178°; C5-O6-C7-O8 -63°; O6-C7-O8-C9 -64°; C7-O8-C9-C10 163° | 0.00 |
| 2 | C1-C2-C5-O6 -180°; C2-C5-O6-C7 173°; C5-O6-C7-O8 -68°; O6-C7-O8-C9 -69°; C7-O8-C9-C10 165° | 0.08 |
| 3 | C1-C2-C5-O6 60°; C2-C5-O6-C7 173°; C5-O6-C7-O8 -66°; O6-C7-O8-C9 -64°; C7-O8-C9-C10 -173° | 2.27 |
| 4 | C1-C2-C5-O6 -180°; C2-C5-O6-C7 -173°; C5-O6-C7-O8 -67°; O6-C7-O8-C9 -70°; C7-O8-C9-C10 93° | 2.41 |
| 5 | C1-C2-C5-O6 62°; C2-C5-O6-C7 -176°; C5-O6-C7-O8 68°; O6-C7-O8-C9 64°; C7-O8-C9-C10 79° | 2.99 |